Calculated effects of one substituent (isolated molecules, 298.15 K, ±0.03 eV):

Bond dissociation enthalpy

substituent: molecule; product; bond dissociation enthalpy (eV)
carboxy: O=C(NC(Cl)C(=O)O)c1ccccc1; O=C(NC(Cl)C(=O)O)c1c[c]ccc1 + [H]; 4.901
chloro: O=C(NC(Cl)Cl)c1ccccc1; O=C(NC(Cl)Cl)c1c[c]ccc1 + [H]; 4.905
methoxy: COC(Cl)NC(=O)c1ccccc1; COC(Cl)NC(=O)c1c[c]ccc1 + [H]; 4.901
acetyl: CC(=O)C(Cl)NC(=O)c1ccccc1; CC(=O)C(Cl)NC(=O)c1c[c]ccc1 + [H]; 4.899
phenyl: O=C(NC(Cl)c1ccccc1)c1ccccc1; O=C(NC(Cl)c1ccccc1)c1c[c]ccc1 + [H]; 4.896
methylsulfonyl: CS(=O)(=O)C(Cl)NC(=O)c1ccccc1; CS(=O)(=O)C(Cl)NC(=O)c1c[c]ccc1 + [H]; 4.911
ethynyl: C#CC(Cl)NC(=O)c1ccccc1; C#CC(Cl)NC(=O)c1c[c]ccc1 + [H]; 4.901
methoxycarbonyl: COC(=O)C(Cl)NC(=O)c1ccccc1; COC(=O)C(Cl)NC(=O)c1c[c]ccc1 + [H]; 4.899

Imine formation with methylamine with CN

substituent: molecule; product; reaction enthalpy (eV)
trimethylsilyl: C[Si](C)(C)C(=O)CC(=O)O; CN=C(CC(=O)O)[Si](C)(C)C + O; -0.187
carbamoyl: NC(=O)C(=O)CC(=O)O; CN=C(CC(=O)O)C(N)=O + O; -0.283
dimethylphosphino: CP(C)C(=O)CC(=O)O; CN=C(CC(=O)O)P(C)C + O; -0.131
hydroxymethyl: O=C(O)CC(=O)CO; CN=C(CO)CC(=O)O + O; -0.107
4-nitrophenyl: O=C(O)CC(=O)c1ccc([N+](=O)[O-])cc1; CN=C(CC(=O)O)c1ccc([N+](=O)[O-])cc1 + O; -0.102
methoxymethyl: COCC(=O)CC(=O)O; CN=C(COC)CC(=O)O + O; -0.070
dihydroxyboryl: O=C(O)CC(=O)B(O)O; CN=C(CC(=O)O)B(O)O + O; -0.259
aminomethyl: NCC(=O)CC(=O)O; CN=C(CN)CC(=O)O + O; -0.058